**Conformers (computed, isolated molecules, atoms numbered as in the SMILES, hydrogens last, ±0.4 kJ/mol)**

**N#CC/C=N/CBr**

{"conformer": "1", "shape": "C2-C3-C4-N5 131°; C4-N5-C6-Br7 -108°", "relative_energy_kj_per_mol": 0.00}
{"conformer": "2", "shape": "C2-C3-C4-N5 -133°; C4-N5-C6-Br7 -114°", "relative_energy_kj_per_mol": 1.37}

**CS[C@H]1C[C@]2(O)C[C@H](O[C@H](C)F)CC[C@@H]2C[C@@H]1Br**

{"conformer": "1", "shape": "C1-S2-C3-C4 63°; C4-C5-O6-H25 58°; C7-C8-O9-C10 144°; C8-O9-C10-C11 -171°; S2 on C3 equatorial; O6 on C5 equatorial; C7 on C5 axial; C14 on C15 equatorial; Br18 on C17 equatorial; C4 on C5 equatorial; O6 on C5 axial; O9 on C8 equatorial; C16 on C15 axial", "relative_energy_kj_per_mol": 0.00}
{"conformer": "2", "shape": "C1-S2-C3-C4 65°; C4-C5-O6-H25 -58°; C7-C8-O9-C10 90°; C8-O9-C10-C11 -169°; S2 on C3 equatorial; O6 on C5 equatorial; C7 on C5 axial; C14 on C15 equatorial; Br18 on C17 equatorial; C4 on C5 equatorial; O6 on C5 axial; O9 on C8 equatorial; C16 on C15 axial", "relative_energy_kj_per_mol": 2.87}
{"conformer": "3", "shape": "C1-S2-C3-C4 140°; C4-C5-O6-H25 -59°; C7-C8-O9-C10 -54°; C8-O9-C10-C11 -159°; S2 on C3 equatorial; O6 on C5 equatorial; C7 on C5 axial; C14 on C15 equatorial; Br18 on C17 equatorial; C4 on C5 equatorial; O6 on C5 axial; O9 on C8 equatorial; C16 on C15 axial", "relative_energy_kj_per_mol": 5.92}
{"conformer": "4", "shape": "C1-S2-C3-C4 64°; C4-C5-O6-H25 57°; C7-C8-O9-C10 68°; C8-O9-C10-C11 41°; S2 on C3 equatorial; O6 on C5 equatorial; C7 on C5 axial; C14 on C15 equatorial; Br18 on C17 equatorial; C4 on C5 equatorial; O6 on C5 axial; O9 on C8 equatorial; C16 on C15 axial", "relative_energy_kj_per_mol": 8.94}

**CS[C@H]1C[C@]2(O)C[C@@H](O[C@H](C)F)CC[C@@H]2C[C@@H]1Br**

{"conformer": "1", "shape": "C1-S2-C3-C4 141°; C4-C5-O6-H25 -112°; C7-C8-O9-C10 -171°; C8-O9-C10-C11 -173°; hydrogen bond O6-H···O9 2.06 Å", "relative_energy_kj_per_mol": 0.00}
{"conformer": "2", "shape": "C1-S2-C3-C4 142°; C4-C5-O6-H25 -111°; C7-C8-O9-C10 -96°; C8-O9-C10-C11 -172°; hydrogen bond O6-H···O9 2.10 Å", "relative_energy_kj_per_mol": 0.12}
{"conformer": "3", "shape": "C1-S2-C3-C4 62°; C4-C5-O6-H25 -115°; C7-C8-O9-C10 -171°; C8-O9-C10-C11 -172°; hydrogen bond O6-H···O9 2.03 Å", "relative_energy_kj_per_mol": 1.82}
{"conformer": "4", "shape": "C1-S2-C3-C4 -69°; C4-C5-O6-H25 -169°; C7-C8-O9-C10 -156°; C8-O9-C10-C11 -170°; hydrogen bond O6-H···O9 2.03 Å", "relative_energy_kj_per_mol": 2.75}
{"conformer": "5", "shape": "C1-S2-C3-C4 -76°; C4-C5-O6-H25 61°; C7-C8-O9-C10 -92°; C8-O9-C10-C11 -174°", "relative_energy_kj_per_mol": 4.53}